## Vibrations (computed, isolated molecules, harmonic)

### C#C[C@]1(O)C[C@]1(CS(N)(=O)=O)[C@H](S)C[C@]1(NC(C)=O)N[C@@H]1C#N, C13H18N4O4S2

Harmonic vibrations (cm^-1): 25, 44, 58, 69, 79, 85, 87, 103, 108, 118, 121, 127, 134, 166, 176, 194, 202, 215, 231, 247, 257, 263, 290, 314, 314, 346, 366, 380, 392, 409, 429, 431, 461, 476, 493, 507, 534, 544, 553, 574, 590, 622, 630, 636, 650, 683, 684, 700, 734, 769, 804, 840, 863, 878, 888, 913, 919, 926, 942, 968, 982, 991, 1014, 1034, 1065, 1077, 1078, 1092, 1112, 1124, 1130, 1173, 1184, 1192, 1214, 1218, 1272, 1278, 1309, 1314, 1323, 1331, 1348, 1355, 1378, 1401, 1403, 1406, 1427, 1454, 1482, 1483, 1486, 1499, 1545, 1578, 1728, 2172, 2291, 2701, 3054, 3068, 3094, 3121, 3138, 3144, 3145, 3155, 3162, 3190, 3247, 3457, 3467, 3523, 3621, 3632, 3822
Zero-point energy: 820.9 kJ/mol
Entropy at 298.15 K (vibrations below 60 cm^-1 counted as 60): 697.4 J/(mol K)
Rotational constants (GHz): 0.275, 0.219, 0.155

### C#C[C@]1(O)C[C@]1(CS(N)(=O)=O)[C@@H](S)C[C@@]1(NC(C)=O)N[C@H]1C#N, C13H18N4O4S2

Harmonic vibrations (cm^-1): 17, 36, 63, 67, 78, 88, 100, 104, 112, 122, 144, 158, 165, 174, 188, 207, 220, 240, 257, 266, 299, 313, 321, 324, 345, 355, 396, 399, 411, 426, 433, 444, 450, 463, 488, 502, 539, 545, 577, 581, 606, 614, 629, 635, 643, 676, 679, 685, 702, 767, 791, 831, 863, 874, 896, 903, 912, 935, 950, 965, 983, 1000, 1013, 1033, 1063, 1068, 1083, 1090, 1101, 1126, 1131, 1175, 1179, 1188, 1219, 1225, 1280, 1283, 1288, 1302, 1308, 1339, 1342, 1347, 1382, 1399, 1402, 1404, 1434, 1467, 1474, 1481, 1490, 1496, 1546, 1593, 1719, 2174, 2289, 2673, 3059, 3061, 3085, 3101, 3141, 3142, 3153, 3162, 3162, 3193, 3256, 3404, 3462, 3514, 3625, 3642, 3756
Zero-point energy: 822.3 kJ/mol
Entropy at 298.15 K (vibrations below 60 cm^-1 counted as 60): 681.0 J/(mol K)
Rotational constants (GHz): 0.293, 0.210, 0.158

### C#C[C@]1(O)C[C@]1(CS(N)(=O)=O)[C@@H](S)C[C@@]1(NC(C)=O)N[C@@H]1C#N, C13H18N4O4S2

Harmonic vibrations (cm^-1): 22, 38, 41, 50, 60, 72, 77, 79, 86, 92, 113, 124, 152, 155, 173, 177, 194, 197, 206, 235, 240, 266, 295, 315, 341, 343, 353, 396, 399, 413, 420, 424, 452, 472, 494, 500, 516, 550, 552, 574, 610, 615, 617, 622, 635, 667, 682, 709, 739, 789, 815, 827, 866, 894, 906, 908, 920, 933, 937, 952, 972, 991, 996, 1021, 1041, 1058, 1069, 1080, 1092, 1117, 1127, 1173, 1186, 1193, 1197, 1245, 1252, 1265, 1288, 1294, 1296, 1335, 1356, 1385, 1399, 1401, 1406, 1421, 1442, 1463, 1479, 1487, 1490, 1495, 1527, 1593, 1757, 2172, 2297, 2698, 3048, 3054, 3077, 3096, 3108, 3133, 3143, 3149, 3158, 3183, 3247, 3456, 3513, 3539, 3622, 3653, 3808
Zero-point energy: 818.5 kJ/mol
Entropy at 298.15 K (vibrations below 60 cm^-1 counted as 60): 713.9 J/(mol K)
Rotational constants (GHz): 0.334, 0.166, 0.134

### CCCNC(=O)CC(=O)O, C6H11NO3

Harmonic vibrations (cm^-1): 30, 45, 83, 104, 112, 205, 249, 283, 334, 390, 408, 458, 495, 546, 652, 660, 754, 784, 869, 881, 886, 902, 964, 979, 1016, 1104, 1127, 1173, 1198, 1255, 1280, 1291, 1322, 1367, 1390, 1405, 1424, 1450, 1482, 1485, 1495, 1510, 1516, 1581, 1708, 1839, 3035, 3049, 3056, 3064, 3090, 3112, 3124, 3128, 3136, 3398, 3662
Zero-point energy: 462.6 kJ/mol
Entropy at 298.15 K (vibrations below 60 cm^-1 counted as 60): 433.0 J/(mol K)
Rotational constants (GHz): 2.645, 0.614, 0.587

### CN(C)c1nc(C=O)c[nH]1, C6H9N3O

Harmonic vibrations (cm^-1): 30, 95, 142, 171, 197, 214, 249, 274, 360, 374, 456, 490, 541, 641, 668, 742, 773, 779, 948, 1014, 1019, 1030, 1083, 1102, 1127, 1179, 1218, 1267, 1303, 1317, 1389, 1426, 1451, 1463, 1476, 1495, 1503, 1512, 1518, 1597, 1637, 1744, 2967, 2992, 3006, 3094, 3107, 3136, 3166, 3290, 3683
Zero-point energy: 403.5 kJ/mol
Entropy at 298.15 K (vibrations below 60 cm^-1 counted as 60): 407.9 J/(mol K)
Rotational constants (GHz): 3.776, 0.755, 0.641

### CC(C)C[C@H](C#N)C(C)(C)C, C10H19N

Harmonic vibrations (cm^-1): 24, 60, 88, 122, 151, 194, 227, 240, 251, 258, 277, 282, 300, 331, 360, 398, 404, 419, 447, 458, 566, 592, 775, 823, 842, 922, 934, 953, 956, 966, 972, 980, 988, 1040, 1053, 1094, 1146, 1163, 1206, 1220, 1253, 1273, 1277, 1317, 1349, 1358, 1384, 1394, 1407, 1408, 1410, 1424, 1435, 1485, 1488, 1494, 1495, 1496, 1503, 1512, 1515, 1517, 1520, 1527, 2283, 3025, 3026, 3028, 3030, 3033, 3036, 3041, 3045, 3091, 3098, 3102, 3104, 3106, 3111, 3113, 3115, 3116, 3118, 3120
Zero-point energy: 714.6 kJ/mol
Entropy at 298.15 K (vibrations below 60 cm^-1 counted as 60): 476.0 J/(mol K)
Rotational constants (GHz): 1.531, 0.692, 0.603